Computed conformers (isolated molecules, atoms numbered as in the SMILES, hydrogens last, machine-learned potential, ±0.4 kJ/mol)

**C=CCC/C(CC=C)=N\C**

conformer: shape | ΔE (kJ/mol)
- 1: C1-C2-C3-C4 -118°; C2-C3-C4-C5 179°; C3-C4-C5-C6 -87°; C4-C5-C6-C7 -76°; C5-C6-C7-C8 116° | 0.0
- 2: C1-C2-C3-C4 -119°; C2-C3-C4-C5 -60°; C3-C4-C5-C6 -76°; C4-C5-C6-C7 -78°; C5-C6-C7-C8 115° | 0.3
- 3: C1-C2-C3-C4 118°; C2-C3-C4-C5 -61°; C3-C4-C5-C6 -61°; C4-C5-C6-C7 -58°; C5-C6-C7-C8 120° | 1.3
- 4: C1-C2-C3-C4 111°; C2-C3-C4-C5 -66°; C3-C4-C5-C6 -76°; C4-C5-C6-C7 -76°; C5-C6-C7-C8 117° | 1.4
- 5: C1-C2-C3-C4 -119°; C2-C3-C4-C5 67°; C3-C4-C5-C6 -95°; C4-C5-C6-C7 -74°; C5-C6-C7-C8 116° | 1.7

**CC#C/C(CC(F)F)=N\O**

- 1: C3-C4-C5-C6 -61°; C4-C5-C6-F7 176°; C4-N9-O10-H17 179° | 0.0
- 2: C3-C4-C5-C6 -80°; C4-C5-C6-F7 66°; C4-N9-O10-H17 -179° | 2.0
- 3: C3-C4-C5-C6 -71°; C4-C5-C6-F7 64°; C4-N9-O10-H17 180° | 6.8

**C#Cc1ccc2cc(S(C)(=O)=O)oc2c1**

- 1: C7-C8-S9-C10 116° | 0.0
- 2: C7-C8-S9-C10 -180° | 13.8

**CC(=O)[C@H]1CN1C(=O)O**

- 1: C1-C2-C4-C5 -56°; C5-N6-C7-O8 42°; N6-C7-O9-H16 -177° | 0.0
- 2: C1-C2-C4-C5 -59°; C5-N6-C7-O8 -120°; N6-C7-O9-H16 176° | 1.5
- 3: C1-C2-C4-C5 169°; C5-N6-C7-O8 -88°; N6-C7-O9-H16 5° | 15.3
- 4: C1-C2-C4-C5 155°; C5-N6-C7-O8 -26°; N6-C7-O9-H16 -1° | 17.9

**C[C@H](c1ccns1)N1CN[C@H]2CCCCC[C@@H]2C1**

- 1: C1-C2-C3-C4 92°; C1-C2-N8-C9 -49°; C2 on N8 equatorial; C12 on C11 equatorial; C16 on C17 equatorial | 0.0
- 2: C1-C2-C3-C4 96°; C1-C2-N8-C9 -51°; C2 on N8 equatorial; C12 on C11 equatorial; C16 on C17 equatorial | 2.4
- 3: C1-C2-C3-C4 -75°; C1-C2-N8-C9 -53°; C2 on N8 equatorial; C12 on C11 equatorial; C16 on C17 equatorial | 4.1
- 4: C1-C2-C3-C4 -47°; C1-C2-N8-C9 -169°; C2 on N8 equatorial; C12 on C11 equatorial; C16 on C17 equatorial | 6.4
- 5: C1-C2-C3-C4 -75°; C1-C2-N8-C9 -53°; C2 on N8 equatorial; C12 on C11 equatorial; C16 on C17 equatorial | 6.4

**C[C@H](c1ccns1)N1CN[C@@H]2CCCCC[C@@H]2C1**

- 1: C1-C2-C3-C4 22°; C1-C2-N8-C9 -74°; C2 on N8 equatorial; C12 on C11 equatorial; C16 on C17 axial | 0.0
- 2: C1-C2-C3-C4 90°; C1-C2-N8-C9 -169°; C2 on N8 equatorial; C12 on C11 equatorial; C16 on C17 axial | 1.2
- 3: C1-C2-C3-C4 -50°; C1-C2-N8-C9 66°; C2 on N8 equatorial; C12 on C11 equatorial; C16 on C17 axial | 6.3
- 4: C1-C2-C3-C4 142°; C1-C2-N8-C9 67°; C2 on N8 equatorial; C12 on C11 equatorial; C16 on C17 axial | 6.5
- 5: C1-C2-C3-C4 91°; C1-C2-N8-C9 -170°; C2 on N8 equatorial; C12 on C11 equatorial; C16 on C17 axial | 11.2